**Computed bonds broken and formed (gas phase, 298.15 K, bond dissociation enthalpies in kcal/mol, machine-learned potential, ±0.5 kcal/mol)**

CC(C)CC(O)(C#N)CC#N + OO -> CC(O)CC(O)(C#N)CC#N + CO
Broken: C-C in CC(C)CC(O)(C#N)CC#N 86.0, O-O in OO 50.1
Formed: C-O in CC(O)CC(O)(C#N)CC#N 98.5, C-O in CO 91.8
ΔH = 136.1 - 190.3 = -54.2 kcal/mol

OCC=NO + N -> NO + N=CCO
Broken: O-N in OCC=NO 62.7, N-H in N 107.2
Formed: O-N in NO 63.6, N-H in N=CCO 93.5
ΔH = 169.9 - 157.1 = 12.8 kcal/mol

N#Cc1ccc(C2CNC2=O)cc1 + ClCl -> N#Cc1ccc(C2C(=O)NC2Cl)cc1 + Cl
Broken: C-H in N#Cc1ccc(C2CNC2=O)cc1 98.0, Cl-Cl in ClCl 57.8
Formed: C-Cl in N#Cc1ccc(C2C(=O)NC2Cl)cc1 83.8, H-Cl in Cl 103.0
ΔH = 155.8 - 186.8 = -31.0 kcal/mol

CC#Cc1ccccn1 + N -> Nc1ccccn1 + C#CC
Broken: C-C in CC#Cc1ccccn1 133.2, N-H in N 107.2
Formed: C-N in Nc1ccccn1 105.0, C-H in C#CC 133.4
ΔH = 240.4 - 238.4 = 2.0 kcal/mol